Bonds broken and formed, calculated (isolated molecules, 298.15 K, bond dissociation enthalpies in kJ/mol, ±2 kJ/mol)

CCCOC(=O)OC + S → CCCS + COC(=O)O; broken C-O in CCCOC(=O)OC 378, S-H in S 380; formed C-S in CCCS 313, O-H in COC(=O)O 461; ΔH 758 - 774 = -16 kJ/mol

CCCOC(=O)OCNC(C)=O + C → CCOC(=O)OCNC(C)=O + CC; broken C-C in CCCOC(=O)OCNC(C)=O 376, C-H in C 438; formed C-C in CCOC(=O)OCNC(C)=O 381, C-H in CC 423; ΔH 814 - 804 = 10 kJ/mol

CCOC(=O)OC + F → COC(=O)OCF + C; broken C-C in CCOC(=O)OC 380, F-H in F 570; formed C-F in COC(=O)OCF 484, C-H in C 438; ΔH 950 - 922 = 28 kJ/mol

CCOC(=O)OCC(C)=O + OO → CC(=O)COC(=O)O + CCOO; broken C-O in CCOC(=O)OCC(C)=O 435, O-O in OO 210; formed C-O in CC(=O)COC(=O)O 472, O-O in CCOO 185; ΔH 645 - 657 = -12 kJ/mol